Computed geometry and vibrations (isolated molecules, Å, at the energy minimum)

**C=C[C@@H](CN)O/C=C/[N+](=O)[O-], C6H10N2O3**

21
C=C[C@@H](CN)O/C=C/[N+](=O)[O-] C6H10N2O3
N 0.3915 2.8909 1.0496
H -0.4020 -1.0961 -1.5873
H 1.3513 2.6754 0.8169
C -0.2644 0.5075 0.5773
C -0.9861 -0.6712 1.1460
H -0.5281 -1.1275 2.0162
C -0.2878 1.7022 1.5256
H -2.6631 -1.9467 1.1397
C 1.4812 -0.5615 -0.6417
H 0.1660 1.3941 2.4687
H -0.6902 0.7961 -0.3891
C -2.1448 -1.1232 0.6720
N 1.2601 -1.9023 -2.6060
H -1.3300 1.9432 1.7333
O 1.1327 0.2074 0.3890
O 2.4759 -2.0447 -2.6465
H -0.0479 3.2466 0.2112
H 2.5489 -0.7082 -0.7127
H -2.6078 -0.6773 -0.1994
C 0.6697 -1.1234 -1.5463
O 0.4750 -2.3814 -3.4166

Harmonic vibrations (cm^-1): 46, 56, 80, 109, 137, 164, 197, 237, 263, 304, 332, 363, 469, 496, 546, 591, 678, 733, 788, 805, 810, 866, 932, 959, 996, 1008, 1018, 1028, 1079, 1117, 1173, 1220, 1264, 1277, 1305, 1319, 1335, 1358, 1395, 1399, 1404, 1465, 1487, 1574, 1669, 1690, 1694, 3027, 3056, 3109, 3143, 3164, 3224, 3241, 3296, 3510, 3598
Zero-point energy: 105.2 kcal/mol
Entropy at 298.15 K (vibrations below 60 cm^-1 counted as 60): 450.6 J/(mol K)
Rotational constants (GHz): 1.821, 0.565, 0.471

**C=C[C@@H](CN)O/C=C\c1ccc(F)cc1, C12H14FNO**

29
C=C[C@@H](CN)O/C=C\c1ccc(F)cc1 C12H14FNO
H 0.0156 0.1873 1.5069
C 2.6150 -1.9757 1.3930
N -0.9163 3.1759 -0.4348
H 0.1836 -0.7679 -2.2665
H 0.6791 0.2234 3.8962
C 2.9905 -1.9602 2.7290
C -1.9217 2.2203 -0.8640
O -0.4881 0.3629 -0.6669
C 1.2124 -0.3848 3.1807
H -2.1779 0.1567 -4.0761
C -2.7518 -0.2588 -3.2578
H -0.1957 2.6995 0.0922
C 0.8490 -0.4095 1.8399
C 0.3144 -0.5903 -1.2063
H 1.7938 -1.9946 -1.0839
H -0.4633 3.5973 -1.2349
H 3.1635 -2.5975 0.6980
H -3.0482 -0.3763 -1.1803
C 1.2209 -1.2833 -0.5042
F 2.6296 -1.1340 4.8987
H 3.8169 -2.5516 3.0936
C -1.3851 0.9947 -1.5923
H -2.6362 2.7217 -1.5163
C 2.2774 -1.1593 3.6012
H -0.8160 1.3099 -2.4743
H -3.5608 -0.9287 -3.5091
C -2.4728 0.0522 -1.9935
C 1.5453 -1.2051 0.9186
H -2.4731 1.8759 0.0130

Harmonic vibrations (cm^-1): 12, 31, 60, 73, 80, 129, 138, 184, 215, 265, 289, 300, 318, 378, 417, 424, 451, 471, 491, 529, 563, 639, 675, 709, 722, 758, 767, 829, 846, 857, 865, 894, 929, 942, 953, 959, 982, 1018, 1034, 1043, 1072, 1112, 1116, 1130, 1175, 1181, 1223, 1224, 1265, 1290, 1302, 1318, 1322, 1340, 1350, 1398, 1401, 1437, 1459, 1467, 1487, 1551, 1632, 1656, 1670, 1693, 1705, 3010, 3049, 3104, 3143, 3160, 3167, 3181, 3190, 3209, 3215, 3238, 3239, 3502, 3588
Zero-point energy: 149.0 kcal/mol
Entropy at 298.15 K (vibrations below 60 cm^-1 counted as 60): 511.5 J/(mol K)
Rotational constants (GHz): 1.228, 0.253, 0.224